Proton affinities, calculated (gas phase, 298.15 K, ±0.5 kcal/mol)

**CS(=O)(=O)C1CCC=CC1C1CCC1**

ion formed                     atom  proton affinity (kcal/mol)
CS(=O)(=[OH+])C1CCC=CC1C1CCC1  O     200.7

**O=C(O)c1ccc(O)nn1**

ion formed              atom  proton affinity (kcal/mol)
O=C(O)c1ccc(O)n[nH+]1   N     213.5
O=C(O)c1ccc(O)[nH+]n1   N     208.1
OC(=[OH+])c1ccc(O)nn1   O     197.7
O=C(O)c1ccc([OH2+])nn1  O     159.6

**CSc1ccc(C2CO2)o1**

ion formed            atom  proton affinity (kcal/mol)
C[SH+]c1ccc(C2CO2)o1  S     197.1

**NCOP(=O)(O)O**

ion formed         atom  proton affinity (kcal/mol)
[NH3+]COP(=O)(O)O  N     215.1
NCOP(O)(O)=[OH+]   O     211.7

**CC(C)(C)N1CCC(S(C)(=O)=O)CC1=O**

ion formed                          atom  proton affinity (kcal/mol)
CC(C)(C)N1CCC(S(C)(=O)=O)CC1=[OH+]  O     222.4